**Computed reaction thermochemistry (gas phase, 298.15 K, from a machine-learned potential, ±0.6 kcal/mol)**

| reaction | heat of reaction (kcal/mol) | Gibbs energy of reaction (kcal/mol) |
| --- | --- | --- |
| COc1cocc1O + chlorine (ClCl) -> COc1c(O)coc1Cl + hydrogen chloride (Cl) | -24.7 | -24.4 |